Computed conformers (gas phase, atoms numbered as in the SMILES, hydrogens last, machine-learned potential, ±0.004 eV):

**C#CCCNC(=O)Cc1ccc(C(F)(F)F)cc1**

conformer: shape | energy above the lowest (eV)
1: C2-C3-C4-N5 55°; C3-C4-N5-C6 84°; C4-N5-C6-O7 13°; N5-C6-C8-C9 42°; C6-C8-C9-C10 76° | 0.000
2: C2-C3-C4-N5 -59°; C3-C4-N5-C6 -78°; C4-N5-C6-O7 -9°; N5-C6-C8-C9 -17°; C6-C8-C9-C10 103° | 0.019
3: C2-C3-C4-N5 56°; C3-C4-N5-C6 81°; C4-N5-C6-O7 13°; N5-C6-C8-C9 52°; C6-C8-C9-C10 -104° | 0.019
4: C2-C3-C4-N5 59°; C3-C4-N5-C6 83°; C4-N5-C6-O7 13°; N5-C6-C8-C9 105°; C6-C8-C9-C10 96° | 0.066
5: C2-C3-C4-N5 59°; C3-C4-N5-C6 81°; C4-N5-C6-O7 7°; N5-C6-C8-C9 -103°; C6-C8-C9-C10 116° | 0.066

**C=C(C)/C(CP(C)C)=N/O**

1: C1-C2-C4-C5 -3°; C2-C4-C5-P6 78°; C4-C5-P6-C7 67°; C4-N9-O10-H24 -178° | 0.000
2: C1-C2-C4-C5 7°; C2-C4-C5-P6 91°; C4-C5-P6-C7 -53°; C4-N9-O10-H24 -178° | 0.010
3: C1-C2-C4-C5 -4°; C2-C4-C5-P6 -98°; C4-C5-P6-C7 83°; C4-N9-O10-H24 -180° | 0.043

**COC/C=C/C=N\O**

1: C1-O2-C3-C4 -180°; O2-C3-C4-C5 0°; C4-C5-C6-N7 180°; C6-N7-O8-H17 180° | 0.000
2: C1-O2-C3-C4 -71°; O2-C3-C4-C5 124°; C4-C5-C6-N7 180°; C6-N7-O8-H17 -180° | 0.005
3: C1-O2-C3-C4 178°; O2-C3-C4-C5 129°; C4-C5-C6-N7 -180°; C6-N7-O8-H17 -180° | 0.014
4: C1-O2-C3-C4 82°; O2-C3-C4-C5 8°; C4-C5-C6-N7 178°; C6-N7-O8-H17 180° | 0.023
5: C1-O2-C3-C4 79°; O2-C3-C4-C5 125°; C4-C5-C6-N7 -178°; C6-N7-O8-H17 -180° | 0.072

**COC/C=C\C=N\O**

1: C1-O2-C3-C4 -72°; O2-C3-C4-C5 121°; C4-C5-C6-N7 -180°; C6-N7-O8-H17 -180° | 0.000
2: C1-O2-C3-C4 176°; O2-C3-C4-C5 132°; C4-C5-C6-N7 178°; C6-N7-O8-H17 180° | 0.009
3: C1-O2-C3-C4 179°; O2-C3-C4-C5 1°; C4-C5-C6-N7 -180°; C6-N7-O8-H17 180° | 0.013
4: C1-O2-C3-C4 72°; O2-C3-C4-C5 24°; C4-C5-C6-N7 -178°; C6-N7-O8-H17 180° | 0.022
5: C1-O2-C3-C4 180°; O2-C3-C4-C5 47°; C4-C5-C6-N7 178°; C6-N7-O8-H17 -179° | 0.046

**FC[P@@H]Cl**

1: F1-C2-P3-Cl4 -57° | 0.000
2: F1-C2-P3-Cl4 -173° | 0.038

**CC(C)(C)/C=C/C(=O)Cc1ccc(C#N)cc1**

1: C1-C2-C5-C6 -120°; C5-C6-C7-O8 -178°; C6-C7-C9-C10 -76°; C7-C9-C10-C11 128° | 0.000
2: C1-C2-C5-C6 -1°; C5-C6-C7-O8 177°; C6-C7-C9-C10 80°; C7-C9-C10-C11 -129° | 0.000
3: C1-C2-C5-C6 120°; C5-C6-C7-O8 -2°; C6-C7-C9-C10 67°; C7-C9-C10-C11 63° | 0.016
4: C1-C2-C5-C6 -120°; C5-C6-C7-O8 1°; C6-C7-C9-C10 65°; C7-C9-C10-C11 64° | 0.016
5: C1-C2-C5-C6 -121°; C5-C6-C7-O8 -4°; C6-C7-C9-C10 71°; C7-C9-C10-C11 -118° | 0.017